Effects of one substituent (calculated, gas phase, 298.15 K, from a machine-learned potential, ±0.5 kcal/mol):

**Bond dissociation enthalpy**

| substituent | molecule | product | bond dissociation enthalpy (kcal/mol) |
| --- | --- | --- | --- |
| ethyl | CCCC(O)[Si](C)(C)C | CCCC([O])[Si](C)(C)C + [H] | 93.8 |
| H | CC(O)[Si](C)(C)C | CC([O])[Si](C)(C)C + [H] | 94.2 |
| carbamoyl | C[Si](C)(C)C(O)CC(N)=O | C[Si](C)(C)C([O])CC(N)=O + [H] | 94.3 |
| cyanomethyl | C[Si](C)(C)C(O)CCC#N | C[Si](C)(C)C([O])CCC#N + [H] | 94.6 |
| formyl | C[Si](C)(C)C(O)CC=O | C[Si](C)(C)C([O])CC=O + [H] | 96.8 |

**Proton affinity**

| substituent | molecule | product | proton affinity (kcal/mol) |
| --- | --- | --- | --- |
| nitro | C=Cc1ccc([N+](=O)[O-])nc1 | C=Cc1ccc([N+](=O)[O-])[nH+]c1 | 211.4 |
| methylsulfonyl | C=Cc1ccc(S(C)(=O)=O)nc1 | C=Cc1ccc(S(C)(=O)=O)[nH+]c1 | 217.4 |
| methoxy | C=Cc1ccc(OC)nc1 | C=Cc1ccc(OC)[nH+]c1 | 224.3 |
| ethyl | C=Cc1ccc(CC)nc1 | C=Cc1ccc(CC)[nH+]c1 | 229.3 |
| isopropyl | C=Cc1ccc(C(C)C)nc1 | C=Cc1ccc(C(C)C)[nH+]c1 | 229.4 |

| substituent | molecule | product | proton affinity (kcal/mol) |
| --- | --- | --- | --- |
| methylsulfonyl | CC(=O)Oc1cccc(NCS(C)(=O)=O)c1 | CC(=O)Oc1cccc([NH2+]CS(C)(=O)=O)c1 | 212.4 |
| methylthio | CSCNc1cccc(OC(C)=O)c1 | CSC[NH2+]c1cccc(OC(C)=O)c1 | 219.2 |
| methyl | CCNc1cccc(OC(C)=O)c1 | CC[NH2+]c1cccc(OC(C)=O)c1 | 221.6 |
| amino | CC(=O)Oc1cccc(NCN)c1 | CC(=O)Oc1cccc([NH2+]CN)c1 | 222.5 |
| ethyl | CCCNc1cccc(OC(C)=O)c1 | CCC[NH2+]c1cccc(OC(C)=O)c1 | 222.9 |